Reaction thermochemistry, calculated (gas phase, 298.15 K, ±0.7 kcal/mol):

reaction                                                                                                         ΔH (kcal/mol)
O=C(CC(=O)C1CO1)OC(F)(F)F + ClCl (chlorine) = O=C(OC(F)(F)F)C(Cl)C(=O)C1CO1 + Cl (hydrogen chloride)             -21.6
O=C(CC(=O)C1CO1)OC(F)(F)F + CN (methylamine) = CN=C(CC(=O)OC(F)(F)F)C1CO1 + O (water)                            -3.3
O=C(CC(=O)C1CO1)OC(F)(F)F + [H][H] (hydrogen) = O=C(CC(O)C1CO1)OC(F)(F)F                                         -19.3
O=C(CC(=O)C1CO1)OC(F)(F)F + C (methane) = CC(=O)C1CO1 (acetyloxirane) + CC(=O)OC(F)(F)F                          -1.4
C#CC1CC(CC)C(=O)O1 + [H][H] (hydrogen) = C=CC1CC(CC)C(=O)O1                                                      -43.7
C#CC1CC(CC)C(=O)O1 + ClCl (chlorine) = C#CC1CC(Cl)(CC)C(=O)O1 + Cl (hydrogen chloride)                           -28.7
C#CC1CC(CC)C(=O)O1 + ClCl (chlorine) = C#CC1(Cl)CC(CC)C(=O)O1 + Cl (hydrogen chloride)                           -28.9
C#CC1CC(CC)C(=O)O1 + C (methane) = C#C (acetylene) + CCC1CC(C)OC1=O                                              1.7
NCNS(=O)(=O)CS + ClCl (chlorine) = NC(Cl)NS(=O)(=O)CS + Cl (hydrogen chloride)                                   -31.2
NCNS(=O)(=O)CS + ClCl (chlorine) = NCNS(=O)(=O)C(S)Cl + Cl (hydrogen chloride)                                   -23.5
OC(Br)Cn1ncnn1 = O=C(Br)Cn1ncnn1 + [H][H] (hydrogen)                                                             17.6
OC(Br)Cn1ncnn1 + ClCl (chlorine) = OC(Br)Cn1nnc(Cl)n1 + Cl (hydrogen chloride)                                   -24.7
OC(Br)Cn1ncnn1 + C (methane) = CCn1ncnn1 + OCBr                                                                  6.0
OC(Br)Cn1ncnn1 + ClCl (chlorine) = OC(Cl)(Br)Cn1ncnn1 + Cl (hydrogen chloride)                                   -26.1
C=CC(O)CCO + C (methane) = C=CC(C)O + CCO (ethanol)                                                              4.2
C=CC(O)CCO = C=CC(O)CC=O + [H][H] (hydrogen)                                                                     17.1
C=CC(O)CCO = C=CC(O)C=C + O (water)                                                                              11.5
C=CC(O)CCO + C=CC=C (1,3-butadiene) = OCCC(O)C1CC=CCC1                                                           -38.8
CC(C)(C)C1CC(=O)N(c2ccccc2)C1 + ClCl (chlorine) = CC(C)(CCl)C1CC(=O)N(c2ccccc2)C1 + Cl (hydrogen chloride)       -28.4
CC(C)(C)C1CC(=O)N(c2ccccc2)C1 + C (methane) = CC(C)C (isobutane) + CC1CC(=O)N(c2ccccc2)C1                        3.8
CC(C)(C)C1CC(=O)N(c2ccccc2)C1 + ClCl (chlorine) = CC(C)(C)C1(Cl)CC(=O)N(c2ccccc2)C1 + Cl (hydrogen chloride)     -29.9
CC(C)(C)C1CC(=O)N(c2ccccc2)C1 + ClCl (chlorine) = CC(C)(C)C1CC(=O)N(c2cccc(Cl)c2)C1 + Cl (hydrogen chloride)     -29.7
CSCNS(=O)(=O)COC(C)=O + OO (hydrogen peroxide) = CC(=O)OCS(=O)(=O)NCS(C)=O + O (water)                           -52.0
CSCNS(=O)(=O)COC(C)=O + C (methane) = CC (ethane) + CSCNS(=O)(=O)COC=O                                           11.7
CSCNS(=O)(=O)COC(C)=O + ClCl (chlorine) = CC(=O)OCS(=O)(=O)NCSCCl + Cl (hydrogen chloride)                       -28.5
CSCNS(=O)(=O)COC(C)=O + ClCl (chlorine) = CSCNS(=O)(=O)COC(=O)CCl + Cl (hydrogen chloride)                       -23.2
COS(=O)(=O)c1cccc(N(C)C)c1 + ClCl (chlorine) = COS(=O)(=O)c1cccc(N(C)C)c1Cl + Cl (hydrogen chloride)             -22.0
COS(=O)(=O)c1cccc(N(C)C)c1 + ClCl (chlorine) = COS(=O)(=O)c1cc(Cl)cc(N(C)C)c1 + Cl (hydrogen chloride)           -28.8
COS(=O)(=O)c1cccc(N(C)C)c1 + O[N+](=O)[O-] (nitric acid) = COS(=O)(=O)c1cccc(N(C)C)c1[N+](=O)[O-] + O (water)    -17.5
COS(=O)(=O)c1cccc(N(C)C)c1 + O[N+](=O)[O-] (nitric acid) = COS(=O)(=O)c1ccc([N+](=O)[O-])c(N(C)C)c1 + O (water)  -22.5